Computed isomers (isolated molecules, 298.15 K):

C4H7NO3 (±0.016 eV):

| isomer | relative enthalpy (eV) |
| --- | --- |
| O=CC[C@H](CO)N=O | 1.206 |
| CC(=O)OCCN=O | 0.470 |
| CC(=O)O[C@H](C)N=O | 0.245 |
| C[C@H](CC(=O)O)N=O | 0.000 |

C15H17N3 (±0.012 eV):

| isomer | relative enthalpy (eV) |
| --- | --- |
| C(=C/[C@H]1CCCNC1)/c1ccc2ncncc2c1 | 0.062 |
| C(=C\[C@H]1CCCNC1)/c1ccc2ncncc2c1 | 0.000 |

C5H5N3O2 (±0.009 eV):

| isomer | relative enthalpy (eV) |
| --- | --- |
| O/N=C\c1cnc(O)nc1 | 0.044 |
| O/N=C/c1cnc(O)nc1 | 0.000 |

C4H5N3O2 (±0.018 eV):

| isomer | relative enthalpy (eV) |
| --- | --- |
| CC(=O)n1ncc(O)n1 | 1.046 |
| O=C(O)Cn1cncn1 | 0.253 |
| Nc1cc(C(=O)O)[nH]n1 | 0.000 |

C10H16O2 (±0.02 eV):

| isomer | relative enthalpy (eV) |
| --- | --- |
| CC(=O)C[C@H](CC=O)C1CCC1 | 0.641 |
| CC(C)(C)C/C=C/C(=O)CC=O | 0.313 |
| CC(=O)O[C@H]1CCC[C@@H]1C1CC1 | 0.047 |
| C1CO[C@H]2OC[C@@H]3CCC[C@@]32C1 | 0.000 |

C8H10BrN (±0.009 eV):

| isomer | relative enthalpy (eV) |
| --- | --- |
| C=C[C@H](C#CC)N/C=C/Br | 0.144 |
| C=C[C@H](C#CC)N/C=C\Br | 0.000 |

C5H13NO3 (±0.008 eV):

| isomer | relative enthalpy (eV) |
| --- | --- |
| CN(C)[C@H](O)[C@@H](O)CO | 0.048 |
| CN(C)[C@H](O)[C@H](O)CO | 0.000 |

C7H13F3OSi (±0.01 eV):

| isomer | relative enthalpy (eV) |
| --- | --- |
| C/C(=C\[Si](C)(C)C)OC(F)(F)F | 0.025 |
| C/C(=C/[Si](C)(C)C)OC(F)(F)F | 0.000 |